Distorted molecules: computed positions (Å) and forces (kJ/mol/Å, ±0.9); atoms in the order of the SMILES, hydrogens last

CSCC(=S)OCCl

Energy above the relaxed shape: 294.2 kJ/mol

{"atoms": ["C", "S", "C", "C", "S", "O", "C", "Cl", "H", "H", "H", "H", "H", "H", "H"],
 "positions": [[-1.984, 0.776, -1.343], [-1.842, 0.69, 0.48], [-0.261, 1.157, 0.747], [0.851, 0.302, 0.349], [1.645, 0.537, -1.075], [0.877, -0.81, 1.105], [1.548, -1.936, 0.87], [0.824, -3.056, -0.302], [-2.924, 0.667, -1.614], [-1.641, 2.014, -1.638], [-1.3, 0.214, -1.777], [-0.135, 1.334, 1.925], [0.059, 2.129, 0.508], [2.586, -1.677, 0.141], [1.814, -2.512, 1.579]],
 "forces": [[295.2, 714.6, 303.7], [-298.2, -108.9, -94.9], [302.8, 181.1, 453.8], [33.2, -171.1, -225.2], [10.5, -26.2, 89.6], [-127.4, 74.1, 182.8], [354.3, 327.0, -918.9], [-103.7, -27.7, -28.0], [-419.1, -75.6, -118.1], [-104.8, -346.6, 65.0], [267.0, -270.7, -200.8], [-60.4, -92.0, -189.4], [-30.3, 150.7, -125.1], [-246.2, -31.8, 245.8], [127.2, -296.7, 559.7]]}

Bond to hydrogen, length, relaxed length, force on H away from its neighbour:
C1–H9 0.984 1.088 441.1
C1–H10 1.318 1.088 -367.4
C1–H11 0.986 1.087 427.9
C3–H12 1.198 1.090 -206.2
C3–H13 1.051 1.086 158.6
C7–H14 1.295 1.085 -342.2
C7–H15 0.951 1.082 632.3

C=C[C@H](C[C@H](C=C)OC(F)(F)F)[C@H]1CO1

Energy above the relaxed shape: 26.8 kJ/mol

{"atoms": ["C", "C", "C", "C", "C", "C", "C", "O", "C", "F", "F", "F", "C", "C", "O", "H", "H", "H", "H", "H", "H", "H", "H", "H", "H", "H", "H", "H"],
 "positions": [[1.842, -0.788, -1.864], [0.89, 0.118, -1.651], [0.661, 0.821, -0.347], [-0.726, 0.485, 0.216], [-0.848, -0.941, 0.705], [-2.236, -1.446, 1.138], [-3.339, -0.65, 0.937], [0.004, -1.034, 1.891], [0.729, -2.144, 2.013], [1.358, -2.111, 3.175], [-0.009, -3.263, 1.966], [1.653, -2.27, 1.047], [0.76, 2.323, -0.483], [1.46, 2.991, -1.575], [0.028, 2.909, -1.564], [1.953, -1.267, -2.827], [2.532, -1.075, -1.082], [0.21, 0.385, -2.454], [1.424, 0.507, 0.372], [-1.465, 0.659, -0.567], [-0.966, 1.152, 1.046], [-0.448, -1.625, -0.046], [-2.292, -2.348, 1.554], [-4.296, -1.044, 1.247], [-3.335, 0.335, 0.493], [0.653, 2.866, 0.451], [1.856, 3.987, -1.422], [1.942, 2.392, -2.336]],
 "forces": [[1.9, -1.3, 0.3], [-2.7, 1.1, -3.9], [3.3, -4.4, 4.9], [-26.8, -6.2, 4.5], [-48.2, -87.8, 47.5], [-55.7, 595.5, -265.9], [116.8, -174.8, 62.0], [16.4, 1.1, 0.0], [2.9, 6.9, 0.7], [-1.0, -1.6, -1.4], [-0.2, -0.4, 0.2], [-0.9, -0.9, 1.4], [-1.7, -1.6, -0.2], [0.7, 2.6, 1.2], [-0.5, 0.2, -0.3], [-0.3, 0.3, 0.3], [-0.1, 0.0, -0.6], [0.8, -0.5, 1.4], [-0.8, 0.8, -1.5], [1.0, 0.7, 0.3], [-0.4, 1.7, 1.3], [8.0, 2.1, -4.2], [-22.2, -329.8, 152.1], [-12.4, 9.9, -2.5], [22.3, -11.3, 2.5], [0.0, 0.2, 0.7], [-0.4, -1.7, -0.2], [0.3, -0.5, -0.9]]}

Bond to hydrogen, length, relaxed length, force on H away from its neighbour:
C1–H16 1.081 1.081 -0.4
C1–H17 1.082 1.082 -0.5
C2–H18 1.086 1.086 -1.7
C3–H19 1.094 1.094 -1.8
C4–H20 1.091 1.091 -0.8
C4–H21 1.092 1.092 2.1
C5–H22 1.092 1.092 4.5
C6–H23 0.995 1.082 363.9
C7–H24 1.080 1.080 6.7
C7–H25 1.080 1.080 -11.2
C13–H26 1.086 1.086 0.7
C14–H27 1.083 1.083 -1.7
C14–H28 1.082 1.082 1.0

C=CCS/C=C\CCl

Energy above the relaxed shape: 469.6 kJ/mol

{"atoms": ["C", "C", "C", "S", "C", "C", "C", "Cl", "H", "H", "H", "H", "H", "H", "H", "H", "H"],
 "positions": [[0.701, 2.912, -0.477], [-0.476, 2.399, -0.397], [-0.824, 1.422, 0.859], [-1.389, -0.078, 0.306], [0.228, -0.851, -0.349], [0.472, -1.95, -0.405], [-0.235, -3.084, 0.073], [0.567, -4.041, 1.317], [1.157, 3.39, -1.39], [1.781, 2.777, 0.286], [-1.134, 2.673, -1.028], [-1.749, 1.962, 1.209], [0.031, 1.39, 1.648], [0.893, 0.102, -0.682], [1.395, -2.218, -0.766], [-0.548, -3.946, -0.687], [-1.082, -2.738, 0.748]],
 "forces": [[729.9, 106.5, 4.2], [318.9, -355.6, 675.5], [73.0, 426.3, -44.4], [48.2, -329.9, -105.6], [-483.0, 2311.8, 100.4], [468.8, -1763.3, -105.8], [-408.9, -293.7, 90.8], [134.1, -44.9, 57.3], [-122.6, 2.0, 90.7], [-371.3, -8.5, -172.2], [-476.4, 111.1, -416.9], [86.2, -81.4, 54.3], [-154.2, 25.0, -140.2], [-134.8, -254.3, 62.6], [225.2, -55.4, -105.1], [40.8, 238.2, 121.3], [26.2, -34.2, -166.9]]}

Bond to hydrogen, length, relaxed length, force on H away from its neighbour:
C1–H9 1.127 1.080 -122.2
C1–H10 1.329 1.083 -399.7
C2–H11 0.952 1.085 637.6
C3–H12 1.127 1.089 -92.9
C3–H13 1.164 1.089 -209.0
C5–H14 1.209 1.083 -291.9
C6–H15 1.027 1.083 253.9
C7–H16 1.191 1.088 -260.5
C7–H17 1.137 1.086 -129.0

O=C(O)[C@H]1CC[C@@H](C2CCC2)CC1

Energy above the relaxed shape: 14.1 kJ/mol

{"atoms": ["O", "C", "O", "C", "C", "C", "C", "C", "C", "C", "C", "C", "C", "H", "H", "H", "H", "H", "H", "H", "H", "H", "H", "H", "H", "H", "H", "H", "H", "H", "H"],
 "positions": [[-2.499, -2.111, 1.568], [-2.762, -0.941, 1.453], [-3.263, -0.22, 2.481], [-2.626, -0.114, 0.195], [-1.885, 1.202, 0.459], [-0.41, 0.956, 0.751], [0.267, 0.202, -0.39], [1.737, -0.025, -0.111], [2.636, -0.574, -1.244], [3.76, 0.358, -0.741], [2.682, 1.196, -0.021], [-0.458, -1.116, -0.654], [-1.947, -0.909, -0.919], [-3.338, -0.834, 3.222], [-3.654, 0.122, -0.098], [-2.36, 1.743, 1.276], [-1.975, 1.82, -0.437], [0.099, 1.907, 0.927], [-0.307, 0.37, 1.672], [0.193, 0.824, -1.294], [1.838, -0.597, 0.711], [2.831, -1.644, -1.275], [2.261, -0.252, -2.216], [4.405, -0.152, -0.027], [4.38, 0.855, -1.484], [2.321, 2.006, -0.656], [2.916, 1.594, 0.965], [-0.001, -1.624, -1.505], [-0.334, -1.769, 0.213], [-2.444, -1.87, -1.044], [-2.073, -0.35, -1.849]],
 "forces": [[-0.3, 2.7, 0.6], [0.0, -3.3, -2.4], [0.2, 0.4, 2.2], [0.4, -1.4, -2.5], [-0.9, -0.9, 1.6], [3.1, 1.8, 2.9], [-1.2, 4.4, -11.1], [-33.3, 186.3, -269.7], [-1.0, 4.2, -2.3], [-0.2, -0.8, -2.8], [-1.0, 4.6, -3.5], [1.2, 2.8, 0.0], [-0.7, -0.4, 3.6], [-0.5, 0.2, -0.5], [0.8, -0.2, 0.8], [0.2, -0.2, -0.3], [0.3, 0.8, -0.6], [-1.3, -1.9, -0.3], [-0.8, 1.3, -0.7], [-2.1, -0.5, 1.1], [36.3, -198.4, 285.4], [0.0, -0.4, 0.7], [0.8, 0.3, -1.9], [0.7, -0.4, 0.6], [-0.3, -0.4, 1.2], [1.0, 0.0, 0.3], [-0.5, -0.3, -0.5], [0.0, -0.8, -0.2], [-0.4, -0.7, -0.1], [0.0, 0.2, 0.0], [-0.2, 0.8, -1.5]]}

Bond to hydrogen, length, relaxed length, force on H away from its neighbour:
O3–H14 0.965 0.965 -0.5
C4–H15 1.095 1.095 -1.0
C5–H16 1.089 1.089 -0.4
C5–H17 1.092 1.092 0.9
C6–H18 1.093 1.093 -2.3
C6–H19 1.096 1.096 -1.4
C7–H20 1.100 1.100 -1.0
C8–H21 1.007 1.095 349.5
C9–H22 1.088 1.088 0.4
C9–H23 1.090 1.090 1.5
C10–H24 1.089 1.089 1.0
C10–H25 1.088 1.088 -1.2
C11–H26 1.091 1.091 -0.5
C11–H27 1.089 1.089 -0.7
C12–H28 1.091 1.091 0.5
C12–H29 1.092 1.092 0.3
C13–H30 1.089 1.089 -0.2
C13–H31 1.092 1.092 1.7

CSCOC(=N)CN

Energy above the relaxed shape: 109.0 kJ/mol

{"atoms": ["C", "S", "C", "O", "C", "N", "C", "N", "H", "H", "H", "H", "H", "H", "H", "H", "H", "H"],
 "positions": [[-1.718, 1.649, 1.602], [-0.845, 2.588, 0.513], [-0.8, 1.627, -0.91], [0.421, 0.82, -1.077], [0.405, -0.532, -0.507], [-0.677, -0.923, -0.053], [1.631, -1.217, -0.78], [1.695, -2.418, -0.022], [-2.049, 2.257, 2.479], [-2.678, 1.212, 1.204], [-1.098, 0.741, 2.011], [-1.645, 0.988, -1.046], [-0.632, 2.3, -1.751], [-0.552, -1.933, 0.242], [2.427, -0.438, -0.484], [1.678, -1.274, -1.819], [2.354, -3.059, -0.451], [2.01, -2.387, 0.942]],
 "forces": [[-165.9, -346.6, 308.0], [105.5, 244.1, -60.9], [195.8, -92.1, -161.9], [23.4, -208.3, 120.0], [-207.4, 431.2, -177.4], [-89.5, -230.1, 144.0], [254.3, 229.5, 262.2], [58.8, -208.7, -38.8], [52.7, -27.8, -68.0], [100.3, 43.2, 9.5], [-116.3, 160.9, -63.9], [-64.8, -21.1, 0.4], [-50.8, 9.2, 9.7], [-20.3, 130.8, -34.1], [-66.0, -103.9, -54.3], [37.1, -88.6, -162.7], [-24.6, -5.4, -9.4], [-22.3, 83.5, -22.5]]}

Bond to hydrogen, length, relaxed length, force on H away from its neighbour:
C1–H9 1.117 1.088 -84.1
C1–H10 1.127 1.087 -105.5
C1–H11 1.173 1.084 -208.3
C3–H12 1.068 1.087 63.8
C3–H13 1.090 1.085 -9.6
N6–H14 1.060 1.018 -136.6
C7–H15 1.152 1.094 -129.8
C7–H16 1.042 1.090 168.8
N8–H17 1.014 1.010 -8.6
N8–H18 1.015 1.010 -25.7

C=C(CO/C=C/CN)CC(C)=O

Energy above the relaxed shape: 72.6 kJ/mol

{"atoms": ["C", "C", "C", "O", "C", "C", "C", "N", "C", "C", "C", "O", "H", "H", "H", "H", "H", "H", "H", "H", "H", "H", "H", "H", "H", "H", "H"],
 "positions": [[-1.125, 2.81, -0.654], [-0.074, 2.191, -0.017], [-0.142, 1.948, 1.498], [0.208, 0.542, 1.719], [-0.688, -0.354, 1.262], [-0.426, -1.688, 1.227], [-1.407, -2.59, 0.575], [-0.779, -3.128, -0.652], [1.164, 1.733, -0.751], [1.015, 0.293, -1.233], [2.168, -0.636, -0.85], [0.114, -0.016, -1.859], [-1.049, 3.076, -1.66], [-1.969, 3.09, -0.1], [-1.086, 2.187, 1.87], [0.635, 2.48, 2.008], [-1.6, 0.073, 0.837], [0.485, -2.014, 1.569], [-1.566, -3.472, 1.229], [-2.342, -2.096, 0.427], [-1.393, -3.73, -1.1], [-0.666, -2.33, -1.323], [1.295, 2.332, -1.656], [2.041, 1.901, -0.103], [1.932, -1.624, -1.191], [2.201, -0.656, 0.273], [3.077, -0.284, -1.233]],
 "forces": [[262.8, -141.8, 171.0], [-154.7, 129.0, -23.4], [174.2, -178.9, -230.2], [16.0, 103.5, 62.5], [-21.0, -123.4, -45.2], [-234.9, 273.4, -56.6], [127.9, -158.1, 41.9], [100.4, 250.6, 0.3], [-6.0, 76.4, 68.8], [571.6, 143.0, 354.2], [-192.6, -6.5, 159.3], [-512.6, -196.5, -356.9], [-5.5, 21.7, -135.6], [-106.4, 33.3, 55.4], [-151.7, 25.1, 71.2], [29.4, 33.5, 28.2], [12.0, -20.9, 14.1], [183.3, -96.3, 68.3], [-17.8, 42.7, -27.3], [-69.5, 40.5, -16.1], [-131.0, -146.7, -85.6], [3.9, -83.6, 79.8], [-4.3, 3.7, 3.4], [-23.9, -33.1, -33.6], [5.7, -51.7, -25.0], [15.0, 10.0, -95.5], [129.5, 51.0, -47.6]]}

Bond to hydrogen, length, relaxed length, force on H away from its neighbour:
C1–H13 1.043 1.080 135.9
C1–H14 1.048 1.082 123.9
C3–H15 1.042 1.093 168.5
C3–H16 1.071 1.089 51.4
C5–H17 1.093 1.085 -23.7
C6–H18 1.026 1.083 216.1
C7–H19 1.109 1.091 -47.5
C7–H20 1.068 1.098 81.8
N8–H21 0.970 1.012 213.6
N8–H22 1.049 1.013 -114.3
C9–H23 1.093 1.091 -1.3
C9–H24 1.103 1.090 -43.8
C11–H25 1.072 1.085 54.4
C11–H26 1.124 1.091 -95.2
C11–H27 1.047 1.092 146.9

N#CCOC(=O)/C=C/N

Energy above the relaxed shape: 37.7 kJ/mol

{"atoms": ["N", "C", "C", "O", "C", "O", "C", "C", "N", "H", "H", "H", "H", "H", "H"],
 "positions": [[3.643, -2.895, -0.761], [2.512, -2.586, -0.756], [1.091, -2.189, -0.749], [1.06, -0.812, -0.284], [-0.251, -0.321, -0.139], [-1.179, -0.995, -0.48], [-0.242, 1.025, 0.343], [-1.376, 1.625, 0.532], [-1.537, 2.933, 0.911], [0.715, -2.214, -1.709], [0.523, -2.86, -0.051], [0.763, 1.487, 0.609], [-2.277, 1.105, 0.193], [-0.81, 3.43, 1.31], [-2.488, 3.236, 1.174]],
 "forces": [[-171.5, 41.1, -1.1], [138.0, -27.4, 5.4], [74.3, 42.9, 267.1], [-74.4, -24.3, 31.6], [169.7, -96.0, -88.9], [-76.8, -31.6, 6.7], [401.3, -25.6, 67.8], [-252.5, 187.6, -24.2], [-285.0, -99.1, -44.0], [-93.1, -34.0, -189.2], [40.0, 62.9, -74.5], [-145.4, -65.4, -42.3], [12.9, 21.8, 39.5], [143.0, 80.7, 74.5], [119.2, -33.6, -28.4]]}

Bond to hydrogen, length, relaxed length, force on H away from its neighbour:
C3–H10 1.031 1.088 210.9
C3–H11 1.123 1.090 -104.2
C7–H12 1.138 1.079 -164.9
C8–H13 1.094 1.083 -33.2
N9–H14 0.967 1.002 179.8
N9–H15 1.032 1.000 -126.9

OC/C=C/[C@@H]1C[C@H]1F

Energy above the relaxed shape: 25.9 kJ/mol

{"atoms": ["O", "C", "C", "C", "C", "C", "C", "F", "H", "H", "H", "H", "H", "H", "H", "H", "H"],
 "positions": [[-1.957, -1.336, 2.507], [-2.053, -0.747, 1.216], [-0.738, -0.211, 0.749], [-0.141, -0.617, -0.374], [1.138, -0.099, -0.906], [1.798, 1.152, -0.359], [1.149, 1.171, -1.694], [1.897, 1.228, -2.704], [-1.279, -2.013, 2.466], [-2.447, -1.459, 0.485], [-2.779, 0.058, 1.325], [-0.266, 0.524, 1.391], [-0.634, -1.371, -0.98], [1.827, -0.841, -1.286], [1.323, 1.692, 0.445], [2.876, 1.156, -0.353], [0.223, 1.708, -1.843]],
 "forces": [[-0.8, -1.7, 1.5], [0.8, 3.7, -0.7], [-2.0, -1.5, -2.3], [5.7, -0.3, 8.3], [-20.7, -10.9, 21.5], [-13.7, 5.7, 30.6], [-266.8, -11.7, 346.9], [315.8, 25.8, -432.2], [0.2, 0.8, -0.6], [-0.2, -0.1, 0.0], [0.1, -1.6, -0.2], [0.3, -0.5, 0.2], [-0.2, -0.6, -0.2], [-0.6, -0.9, -3.1], [2.6, -5.6, 3.2], [0.5, 1.4, -1.7], [-20.9, -2.1, 28.6]]}

Bond to hydrogen, length, relaxed length, force on H away from its neighbour:
O1–H9 0.959 0.959 -0.4
C2–H10 1.094 1.094 0.1
C2–H11 1.089 1.089 -1.3
C3–H12 1.084 1.084 -0.1
C4–H13 1.086 1.086 0.6
C5–H14 1.082 1.082 1.3
C6–H15 1.079 1.079 -1.6
C6–H16 1.078 1.078 0.5
C7–H17 1.081 1.081 12.9